Geometry, calculated (gas phase, Å, at the energy minimum)

20
C8H10O2
H -2.7033 -1.0075 2.0869
C -1.4913 0.7667 1.8341
H -1.1605 -1.0664 2.9390
C 2.5183 -0.3047 -2.6422
C -0.8469 0.3353 0.5584
O -1.7235 -0.2992 -0.2583
H -1.2626 -0.5709 -1.0613
H 3.3856 -0.3743 -3.2738
H 1.0511 1.0644 1.0029
H 3.2128 0.7834 -0.7953
H 0.8663 -1.3034 -3.7681
C 0.4521 0.5461 0.2702
C -1.9897 -0.4184 2.6581
O 0.4264 -0.5166 -1.8999
C 1.1395 0.1484 -0.9324
C 2.4284 0.2984 -1.3483
C 1.2859 -0.7807 -2.9296
H -2.3335 1.4160 1.5856
H -0.7774 1.3571 2.4059
H -2.4780 -0.0738 3.5680

Structure: CC/C(O)=C/c1ccco1

20
C8H10O2
O -1.4949 1.0263 -2.3307
H -2.3651 0.6251 -2.2611
H -2.1023 -0.8771 -0.7025
H -0.1502 3.1323 -0.9060
C 0.3437 -2.3717 2.2353
C 0.6339 2.4628 -0.5561
H 2.1454 -1.0703 2.4601
C -1.1012 -0.4867 -0.5565
H 0.8896 1.4021 -2.4175
C -0.7046 -2.2109 1.2771
H 0.4339 -3.1320 2.9901
C -0.6774 0.4948 -1.3715
H 1.5873 2.9821 -0.6387
C 0.6517 1.1743 -1.3780
C 1.2184 -1.3645 2.0053
H -1.5778 -2.8260 1.1495
O 0.7906 -0.5842 0.9725
C -0.3868 -1.1146 0.5296
H 0.4553 2.2388 0.4941
H 1.4107 0.4993 -0.9951

Structure: CC/C(O)=C\c1ccco1

22
C7H12O3
C -0.3548 -0.1433 2.0187
H 1.2555 -1.4864 0.8591
H 1.3686 1.0243 1.7997
C -2.2450 -0.3753 3.3607
H -0.6267 -0.7378 -3.1710
H 0.4840 -0.4645 -4.5161
C 0.8159 0.7038 -1.2849
H -0.3543 0.8954 -3.7697
H 1.7431 -0.8581 -2.3759
H 2.0436 0.7444 -3.0189
O -0.0974 -1.3123 2.2087
H -1.6705 -0.7771 4.1904
C 0.9540 0.1270 -0.0886
H -0.0446 1.6971 0.9771
C 0.1286 -0.0613 -3.5686
H -2.6419 -1.1946 2.7685
O 1.5945 -1.0694 0.0539
H -3.0423 0.2657 3.7164
O -1.4158 0.4654 2.5442
C 1.2763 0.1047 -2.5756
C 0.4958 0.7797 1.1870
H 0.3333 1.6728 -1.3148

Structure: CC/C=C(\O)CC(=O)OC

20
C6H11NO2
O 0.4715 -2.3449 0.8161
H 1.0360 -1.4215 -1.6623
H -2.7856 -0.9901 -2.4241
C 0.2926 -0.8645 -1.0859
C -1.0560 -1.4427 -1.4637
C 1.1705 1.3518 0.9285
O -1.3695 -2.5855 -1.1608
H 2.1461 1.6495 1.3195
H 0.3034 3.2974 1.3724
H 1.2143 1.5291 -0.1463
C 0.9510 -0.0977 1.2316
N -1.8828 -0.6369 -2.1639
H -0.1499 -2.8032 0.2267
H -0.8842 2.0079 1.1361
C 0.0961 2.2425 1.5505
H 0.0427 2.0855 2.6274
H 1.1092 -0.4135 2.2566
C 0.5724 -1.0566 0.3814
H 0.3630 0.1834 -1.3614
H -1.6409 0.3099 -2.3784

Structure: CC/C=C(/O)CC(N)=O

23
C8H14O
H 3.2958 0.4594 0.7791
H 1.5371 2.3361 2.4319
H -0.6440 -1.4309 0.9084
C -2.2252 -1.3945 -2.2432
C -0.1604 0.3637 0.5116
H -1.4244 -3.1463 -1.1304
C 1.6810 1.4225 1.8498
C 0.6795 1.3758 0.7387
H -0.9887 1.1824 -1.2564
H -2.0334 -1.8566 -3.1988
H -2.1643 0.3932 -0.2101
H 3.8352 1.4447 2.1421
H 0.6378 2.2109 0.0506
C 3.1155 1.3839 1.3263
O -0.1785 -0.7195 1.3560
H -0.0754 -1.1666 -1.8309
H 3.3051 2.2153 0.6469
H -2.5241 -2.0680 -0.1552
C -1.1490 0.3164 -0.6145
H 1.5101 0.5852 2.5242
C -1.0544 -0.9584 -1.4191
H -3.1132 -0.7809 -2.2021
C -1.8621 -2.1679 -1.0049

Structure: CC/C=C(\O)CC1CC1

23
C7H14O2
C -2.4640 -0.7214 -1.3835
H -0.0260 2.6906 0.6986
H 2.5862 1.5594 0.6376
H 2.2915 -1.6400 0.4845
H -3.0613 -1.6167 -1.5518
H -1.5999 -1.4006 0.4665
C -0.1375 0.7783 0.8473
H 1.6376 0.8044 -1.2121
H 1.3991 -0.0180 2.0402
H -1.5444 -0.8079 -1.9616
H -3.0208 0.1317 -1.7715
C 1.5827 -0.9123 0.0868
C -1.3789 0.7193 0.3599
C 2.3422 0.1669 -0.6696
O 0.5327 1.9751 1.0139
H -3.0916 -0.5075 0.6592
H 0.9340 -1.4351 -0.6215
O 3.1679 0.9499 0.1742
H 3.0001 -0.2951 -1.4041
C -2.1531 -0.5362 0.1004
C 0.7391 -0.3677 1.2460
H -1.8703 1.6534 0.0974
H 0.1349 -1.1705 1.6631

Structure: CC/C=C(/O)CCCO